Computed proton affinities of C[Si](C)(C)OC=CCC#N (gas phase, 298.15 K, ±0.5 kcal/mol)

ion formed: atom | proton affinity (kcal/mol)
- C[Si](C)(C)OC=CCC#[NH+]: N | 198.3
- C[Si](C)(C)[OH+]C=CCC#N: O | 197.4